## Computed conformers (isolated molecules, atoms numbered as in the SMILES, hydrogens last, ±0.004 eV)

### CC(=O)CCC(=O)S

conformer	shape	energy above the lowest (eV)
1	C1-C2-C4-C5 -157°; C2-C4-C5-C6 68°; C4-C5-C6-O7 6°; C5-C6-S8-H16 -178°	0.000
2	C1-C2-C4-C5 -165°; C2-C4-C5-C6 67°; C4-C5-C6-O7 14°; C5-C6-S8-H16 -177°	0.000
3	C1-C2-C4-C5 -156°; C2-C4-C5-C6 68°; C4-C5-C6-O7 5°; C5-C6-S8-H16 2°	0.032
4	C1-C2-C4-C5 -179°; C2-C4-C5-C6 180°; C4-C5-C6-O7 0°; C5-C6-S8-H16 -180°	0.040
5	C1-C2-C4-C5 180°; C2-C4-C5-C6 180°; C4-C5-C6-O7 1°; C5-C6-S8-H16 0°	0.066

### CN(C)CC(=O)S

conformer	shape	energy above the lowest (eV)
1	C1-N2-C4-C5 -165°; N2-C4-C5-O6 -150°; C4-C5-S7-H16 -7°	0.000
2	C1-N2-C4-C5 78°; N2-C4-C5-O6 -155°; C4-C5-S7-H16 175°	0.005
3	C1-N2-C4-C5 -65°; N2-C4-C5-O6 -1°; C4-C5-S7-H16 180°	0.087
4	C1-N2-C4-C5 -66°; N2-C4-C5-O6 0°; C4-C5-S7-H16 1°	0.107
5	C1-N2-C4-C5 -69°; N2-C4-C5-O6 -10°; C4-C5-S7-H16 176°	0.124

### CSCC(=O)S

conformer	shape	energy above the lowest (eV)
1	C1-S2-C3-C4 -58°; S2-C3-C4-O5 134°; C3-C4-S6-H12 10°	0.000
2	C1-S2-C3-C4 67°; S2-C3-C4-O5 -90°; C3-C4-S6-H12 -177°	0.006
3	C1-S2-C3-C4 71°; S2-C3-C4-O5 -21°; C3-C4-S6-H12 176°	0.063
4	C1-S2-C3-C4 -68°; S2-C3-C4-O5 4°; C3-C4-S6-H12 1°	0.094
5	C1-S2-C3-C4 177°; S2-C3-C4-O5 131°; C3-C4-S6-H12 6°	0.114

### NCC(=O)S

conformer	shape	energy above the lowest (eV)
1	H6-N1-C2-C3 56°; N1-C2-C3-O4 -1°; C2-C3-S5-H10 179°	0.000
2	H6-N1-C2-C3 154°; N1-C2-C3-O4 167°; C2-C3-S5-H10 -179°	0.016
3	H6-N1-C2-C3 -58°; N1-C2-C3-O4 0°; C2-C3-S5-H10 0°	0.018
4	H6-N1-C2-C3 -81°; N1-C2-C3-O4 159°; C2-C3-S5-H10 4°	0.023
5	H6-N1-C2-C3 -38°; N1-C2-C3-O4 24°; C2-C3-S5-H10 -173°	0.062

### O=C(S)CB(O)O

conformer	shape	energy above the lowest (eV)
1	O1-C2-S3-H8 0°; O1-C2-C4-B5 -41°; C2-C4-B5-O6 25°; C4-B5-O6-H11 -2°; C4-B5-O7-H12 -178°; hydrogen bond O6-H···O1 1.97 Å	0.000
2	O1-C2-S3-H8 -179°; O1-C2-C4-B5 -30°; C2-C4-B5-O6 19°; C4-B5-O6-H11 -2°; C4-B5-O7-H12 -178°; hydrogen bond O6-H···O1 1.92 Å	0.059

### O=C(S)CS

conformer	shape	energy above the lowest (eV)
1	O1-C2-S3-H6 -3°; O1-C2-C4-S5 -32°; C2-C4-S5-H9 42°	0.000
2	O1-C2-S3-H6 173°; O1-C2-C4-S5 -138°; C2-C4-S5-H9 59°	0.010
3	O1-C2-S3-H6 4°; O1-C2-C4-S5 -94°; C2-C4-S5-H9 -67°	0.014
4	O1-C2-S3-H6 180°; O1-C2-C4-S5 16°; C2-C4-S5-H9 -34°	0.047
5	O1-C2-S3-H6 177°; O1-C2-C4-S5 97°; C2-C4-S5-H9 66°	0.074